Computed positions (pm) and forces (nN, ±0.014), a distorted molecule. Atoms in the order of the SMILES, hydrogens last

COC(=O)C[C@H](N=O)c1ccc(F)cc1:

Energy above the relaxed shape: 874 zJ

25
positions, forces
C 83.6 -348.2 303.2 22.188 4.216 -2.493
O 127.7 -259.0 180.8 -8.195 -0.594 6.024
C 23.4 -169.5 187.4 1.004 8.797 -2.760
O -63.8 -131.2 267.3 3.090 -5.234 -0.871
C 53.7 -64.4 77.2 2.001 -1.371 -4.050
C -60.1 11.1 21.2 -7.320 -0.963 3.867
N -176.3 -92.0 -38.2 1.366 2.806 1.306
O -138.4 -202.9 -36.4 0.223 -3.121 -0.240
C -55.3 103.4 -92.7 -1.523 8.836 7.621
C 0.9 81.9 -210.9 1.625 -20.927 7.129
C 37.0 153.9 -301.7 2.828 19.518 -14.456
C -5.3 299.7 -278.2 2.338 -4.382 -0.585
F 22.0 389.4 -372.5 -0.031 0.206 -0.237
C -55.2 339.1 -156.7 -1.570 2.648 0.633
C -83.5 245.1 -60.1 -0.039 -6.009 0.609
H 97.0 -295.0 393.8 0.418 1.115 0.884
H 173.3 -418.2 283.0 -3.019 0.630 1.987
H 2.3 -387.4 300.0 -15.503 -6.978 -2.146
H 83.5 -122.4 -13.8 1.404 0.460 1.368
H 132.6 10.3 107.1 -0.912 -1.803 -0.182
H -120.6 49.8 115.5 1.519 -0.160 -3.436
H 45.5 -33.9 -225.3 -2.275 4.115 0.743
H 91.2 143.5 -401.3 -1.359 -0.932 2.767
H -82.7 442.9 -128.8 0.808 -0.927 -1.339
H -126.1 266.7 41.7 0.935 0.053 -2.139